## Computed isomers (gas phase, 298.15 K)

### C4H9F2NO2S (±0.2 kcal/mol)

{"isomer": "C[S@@](=O)C[C@@](N)(O)C(F)F", "relative_enthalpy_kcal_per_mol": 0.0}
{"isomer": "C[S@@](=O)C[C@](N)(O)C(F)F", "relative_enthalpy_kcal_per_mol": 0.0}

### C8H7NO4S (±0.2 kcal/mol)

{"isomer": "O=C1OC[C@@H](c2cccs2)[C@@H]1[N+](=O)[O-]", "relative_enthalpy_kcal_per_mol": 0.0}
{"isomer": "O=C1OC[C@@H](c2cccs2)[C@H]1[N+](=O)[O-]", "relative_enthalpy_kcal_per_mol": 0.4}

### C14H23N3OS (±0.8 kcal/mol)

{"isomer": "CN(c1cn[nH]c1)[C@@H](O)CS[C@@H]1C[C@H]2CCC[C@H]2C1", "relative_enthalpy_kcal_per_mol": 0.0}
{"isomer": "NN[C@@H]1COC[C@@]2(SCc3cc[nH]c3)CCCC[C@@H]12", "relative_enthalpy_kcal_per_mol": 12.5}

### C5H8O4 (±0.19 kcal/mol)

{"isomer": "O=C(O)/C=C/OCCO", "relative_enthalpy_kcal_per_mol": 0.0}
{"isomer": "O=C(O)/C=C\\OCCO", "relative_enthalpy_kcal_per_mol": 2.8}